**Heats of reaction (calculated, isolated molecules, 298.15 K, from a machine-learned potential, ±0.8 kcal/mol)**

reaction	type	heat of reaction (kcal/mol)	ΔG (kcal/mol)
COP(=O)(OC)OCCNC(C)=O + O (water) -> CC(=O)O (acetic acid) + COP(=O)(OC)OCCN	hydrolysis of the C(=O)-N bond	7.8	5.1
COP(=O)(OC)OCCNC(C)=O + C (methane) -> CCNC(C)=O + COP(=O)(OC)OC (trimethyl phosphate)	exchange of groups with methane	8.6	4.3
COc1ccc(CCC(F)F)cc1 + O[N+](=O)[O-] (nitric acid) -> COc1ccc(CCC(F)F)cc1[N+](=O)[O-] + O (water)	nitration of the aromatic ring with nitric acid	-24.7	-23.2
COc1ccc(CCC(F)F)cc1 + ClCl (chlorine) -> COc1ccc(CCC(F)F)cc1Cl + Cl (hydrogen chloride)	chlorination of the aromatic ring	-27.7	-26.9